**Computed geometry (gas phase, Å, at the energy minimum)**

45
C13H23N7OS
H 0.748 5.671 -1.877
H -1.433 -3.023 3.236
C -2.902 -2.118 1.246
H 3.492 -0.068 -0.147
C 0.917 0.285 -1.577
H -0.563 2.344 -0.312
H -0.766 -0.506 -3.553
H -0.048 -1.546 1.652
H -0.430 3.284 -2.340
N 1.536 3.892 -2.242
C -2.248 -2.300 3.287
H 0.978 4.761 -0.526
H 2.779 -0.606 -2.313
S 1.018 1.415 -3.009
C 2.709 -0.834 -0.182
H -1.228 0.395 -1.368
H -3.583 -1.631 0.552
C 2.017 -0.793 -1.558
H -2.626 -0.316 2.445
N 1.742 -0.687 0.915
N 3.925 -3.135 0.153
C -0.444 0.396 1.387
H -2.376 -1.971 4.315
H 2.216 1.554 -0.495
H 1.438 1.283 1.690
C 0.524 2.886 -1.997
H -1.530 -1.671 -2.706
H -3.640 -3.882 2.459
H 2.221 -0.834 1.794
C -0.466 -0.372 -1.546
H 1.566 -1.759 -1.778
N -0.746 -0.839 1.831
O -1.235 1.330 1.368
H -4.391 -2.321 2.838
H -2.243 -2.794 0.699
C -3.478 -2.809 2.502
N 1.388 5.040 -1.413
C 1.015 0.597 0.950
N -0.673 -1.139 -2.767
C -2.080 -1.224 2.201
C 1.163 1.266 -0.417
H -0.500 -1.075 -0.711
H 2.454 3.502 -2.071
N 0.395 2.472 -0.614
C 3.390 -2.122 -0.001

Structure: N#C[C@H]1C[C@]2(CN)S[C@H](NN)N[C@H]2[C@@H](C(=O)NC2CCC2)N1